# Conformers (calculated, isolated molecules, atoms numbered as in the SMILES, hydrogens last, ±0.1 kcal/mol)

## CC(C)(C)[C@@]1(B(O)O)CCC[C@H]1CO

conformer,shape,ΔE (kcal/mol)
1,C1-C2-C5-B6 -53°; C2-C5-B6-O7 96°; C5-B6-O7-H24 -2°; C5-B6-O8-H25 -179°; C11-C12-C13-O14 -65°,0.00
2,C1-C2-C5-B6 -160°; C2-C5-B6-O7 106°; C5-B6-O7-H24 -179°; C5-B6-O8-H25 -179°; C11-C12-C13-O14 -62°,0.14
3,C1-C2-C5-B6 -43°; C2-C5-B6-O7 -77°; C5-B6-O7-H24 -180°; C5-B6-O8-H25 -179°; C11-C12-C13-O14 55°,0.85
4,C1-C2-C5-B6 -64°; C2-C5-B6-O7 94°; C5-B6-O7-H24 179°; C5-B6-O8-H25 -178°; C11-C12-C13-O14 -59°,2.53

## CC(C)(C)[C@@]1(B(O)O)CCC[C@@H]2Cc3ncsc3C[C@@H](C#N)[C@@H]21

conformer,shape,ΔE (kcal/mol)
1,C1-C2-C5-B6 -154°; C2-C5-B6-O7 -79°; C5-B6-O7-H33 -178°; C5-B6-O8-H34 173°; C2 on C5 axial; B6 on C5 equatorial; C13 on C12 equatorial; C20 on C23 axial,0.00
2,C1-C2-C5-B6 -63°; C2-C5-B6-O7 179°; C5-B6-O7-H33 180°; C5-B6-O8-H34 180°,0.46
3,C1-C2-C5-B6 39°; C2-C5-B6-O7 -91°; C5-B6-O7-H33 -176°; C5-B6-O8-H34 176°; C2 on C5 axial; B6 on C5 equatorial; C13 on C12 equatorial; C20 on C23 axial,1.08
4,C1-C2-C5-B6 -43°; C2-C5-B6-O7 -66°; C5-B6-O7-H33 176°; C5-B6-O8-H34 -175°,1.48

## CC(C)(C)[C@@]1(Br)CC[C@@H](NN)CC[C@@]2(C(F)F)CNCCN[C@H]21

conformer,shape,ΔE (kcal/mol)
1,C1-C2-C5-Br6 -45°; C8-C9-N10-N11 -165°; C9-N10-N11-H39 88°; C13-C14-C15-F16 -177°,0.00
2,C1-C2-C5-Br6 75°; C8-C9-N10-N11 70°; C9-N10-N11-H39 96°; C13-C14-C15-F16 -177°,0.81
3,C1-C2-C5-Br6 72°; C8-C9-N10-N11 -56°; C9-N10-N11-H39 -152°; C13-C14-C15-F16 162°,2.07
4,C1-C2-C5-Br6 -49°; C8-C9-N10-N11 -164°; C9-N10-N11-H39 -156°; C13-C14-C15-F16 58°,4.31

## CC(C)(C)[C@@]1(Br)CC[C@@H](NN)CC[C@]2(C(F)F)CNCCN[C@@H]21

conformer,shape,ΔE (kcal/mol)
1,C1-C2-C5-Br6 56°; C8-C9-N10-N11 -67°; C9-N10-N11-H39 86°; C13-C14-C15-F16 -39°,0.00
2,C1-C2-C5-Br6 -63°; C8-C9-N10-N11 -172°; C9-N10-N11-H39 -93°; C13-C14-C15-F16 -38°,0.76
3,C1-C2-C5-Br6 56°; C8-C9-N10-N11 65°; C9-N10-N11-H39 86°; C13-C14-C15-F16 -39°,1.43
4,C1-C2-C5-Br6 -50°; C8-C9-N10-N11 -75°; C9-N10-N11-H39 92°; C13-C14-C15-F16 53°,1.66
5,C1-C2-C5-Br6 56°; C8-C9-N10-N11 62°; C9-N10-N11-H39 -94°; C13-C14-C15-F16 -39°,1.76

## CC(C)(C)[C@@]1(Br)CC[C@H](NN)CC[C@@]2(C(F)F)CNCCN[C@@H]21

conformer,shape,ΔE (kcal/mol)
1,C1-C2-C5-Br6 173°; C8-C9-N10-N11 170°; C9-N10-N11-H39 87°; C13-C14-C15-F16 165°,0.00
2,C1-C2-C5-Br6 -85°; C8-C9-N10-N11 167°; C9-N10-N11-H39 87°; C13-C14-C15-F16 64°,1.86
3,C1-C2-C5-Br6 172°; C8-C9-N10-N11 56°; C9-N10-N11-H39 -178°; C13-C14-C15-F16 165°,3.00
4,C1-C2-C5-Br6 172°; C8-C9-N10-N11 171°; C9-N10-N11-H39 86°; C13-C14-C15-F16 61°,3.79
5,C1-C2-C5-Br6 172°; C8-C9-N10-N11 57°; C9-N10-N11-H39 -91°; C13-C14-C15-F16 61°,3.90

## CC(C)(C)[C@@]1(Br)CC[C@@H]2CC[C@@H]2C1

conformer,shape,ΔE (kcal/mol)
1,C1-C2-C5-Br6 -171°,0.00
2,C1-C2-C5-Br6 53°,0.60
3,C1-C2-C5-Br6 69°,2.89
4,C1-C2-C5-Br6 47°,3.04